Relaxed molecules: calculated positions (Å); atoms in the order of the SMILES, hydrogens last

atom x y z
C1 -3.283 2.844 1.075
C2 -2.382 1.789 1.529
C3 -1.642 0.919 1.922
C4 -0.749 -0.124 2.348
C5 -1.233 -1.547 2.449
C6 -0.320 -1.170 1.322
C7 1.079 -1.631 1.314
C8 1.951 -1.486 0.304
C9 1.720 -0.784 -0.967
C10 2.354 -1.247 -2.125
C11 2.174 -0.619 -3.351
C12 1.358 0.496 -3.403
F13 1.180 1.114 -4.583
C14 0.733 1.004 -2.280
C15 0.920 0.361 -1.062
H16 -4.242 2.427 0.771
H17 -2.861 3.379 0.226
H18 -3.465 3.562 1.872
H19 0.014 0.171 3.055
H20 -0.819 -2.147 3.247
H21 -2.270 -1.730 2.216
H22 -0.787 -1.050 0.356
H23 1.419 -2.155 2.201
H24 2.927 -1.942 0.416
H25 2.993 -2.118 -2.065
H26 2.652 -0.977 -4.249
H27 0.122 1.891 -2.361
H28 0.457 0.772 -0.177

SMILES: CC#C[C@H]1C[C@@H]1/C=C\c1ccc(F)cc1

atom x y z
C1 1.378 3.747 -0.276
S2 0.811 2.099 0.178
C3 2.227 1.154 -0.485
O4 2.435 1.358 -1.852
C5 2.008 -0.317 -0.139
C6 0.809 -0.924 -0.844
O7 0.550 -0.638 -1.999
C8 -0.054 -1.867 -0.054
C9 -0.974 -1.072 0.876
C10 -2.067 -1.963 1.515
C11 -3.040 -1.506 0.406
C12 -2.093 -0.318 0.118
H13 0.576 4.440 -0.038
H14 2.267 4.018 0.289
H15 1.585 3.779 -1.343
H16 3.120 1.521 0.020
H17 1.746 0.851 -2.306
H18 2.887 -0.879 -0.468
H19 1.918 -0.441 0.941
H20 -0.645 -2.459 -0.752
H21 0.574 -2.534 0.541
H22 -0.381 -0.472 1.567
H23 -1.849 -3.027 1.597
H24 -2.364 -1.584 2.492
H25 -4.060 -1.272 0.703
H26 -3.071 -2.210 -0.423
H27 -1.897 -0.060 -0.920
H28 -2.393 0.579 0.654

SMILES: CS[C@H](O)CC(=O)CC1CCC1

atom x y z
C1 2.666 1.354 -0.009
O2 1.293 1.199 -0.399
C3 0.586 0.384 0.379
O4 1.007 -0.126 1.390
C5 -0.814 0.178 -0.153
C6 -1.754 -0.309 0.952
O7 -1.417 -1.601 1.392
C8 -0.755 -0.831 -1.279
O9 0.224 -1.431 -1.625
O10 -1.961 -0.980 -1.853
H11 3.159 0.387 0.002
H12 3.105 2.003 -0.757
H13 2.727 1.804 0.978
H14 -1.184 1.119 -0.566
H15 -1.733 0.414 1.772
H16 -2.766 -0.360 0.560
H17 -0.523 -1.541 1.745
H18 -1.861 -1.663 -2.529

SMILES: COC(=O)[C@H](CO)C(=O)O

atom x y z
C1 -0.609 3.090 2.362
C2 0.281 3.007 1.164
O3 0.967 3.884 0.722
O4 0.211 1.755 0.617
C5 0.970 1.519 -0.502
C6 0.945 0.314 -1.083
C7 0.153 -0.799 -0.611
C8 0.133 -2.001 -1.205
C9 -0.712 -3.090 -0.655
N10 -0.646 -4.261 -1.348
O11 -1.420 -2.958 0.327
H12 -0.306 2.342 3.092
H13 -1.633 2.868 2.069
H14 -0.545 4.083 2.791
H15 1.558 2.354 -0.846
H16 1.561 0.181 -1.962
H17 -0.463 -0.662 0.269
H18 0.726 -2.194 -2.090
H19 -1.161 -5.048 -1.000
H20 -0.013 -4.385 -2.113

SMILES: CC(=O)O/C=C\C=C\C(N)=O